## Calculated bond lengths and angles (gas phase, atoms numbered as in the SMILES, hydrogens last)

### c1ccc(CNc2ccncc2)cc1

bond	length (Å)
C1:C2	1.391
C2:C3	1.390
C3:C4	1.393
C4-C5	1.514
C5-N6	1.446
N6-C7	1.377
C7:C8	1.397
C8:C9	1.389
C9:N10	1.334
N10:C11	1.339
C11:C12	1.382
C4:C13	1.392
C13:C14	1.391
C14:C1	1.390
C12:C7	1.401

angle	value (degrees)
C2-C1-C14	119.6
C1-C2-C3	120.0
C2-C3-C4	120.6
C3-C4-C5	119.5
C3-C4-C13	119.2
C5-C4-C13	121.3
C4-C5-N6	113.8
C5-N6-C7	121.4
N6-C7-C8	122.6
N6-C7-C12	120.4
C8-C7-C12	117.0
C7-C8-C9	118.7
C8-C9-N10	125.0
C9-N10-C11	115.6

### CO[C@H]1[C@]2(N[C@@H](O)c3cccnn3)N[C@@H]2S[C@]1(SC)[N+](=O)[O-]

bond	length (Å)
C1-O2	1.420
O2-C3	1.403
C3-C4	1.518
C4-N5	1.428
N5-C6	1.445
C6-O7	1.406
C6-C8	1.518
C8:C9	1.397
C9:C10	1.373
C10:C11	1.398
C11:N12	1.326
N12:N13	1.334
C4-N14	1.465
N14-C15	1.473
C15-S16	1.780
S16-C17	1.801
C17-S18	1.805
S18-C19	1.804
C17-N20	1.551
N20=O21	1.221
N20-O22	1.211
C17-C3	1.554
C15-C4	1.474
N13:C8	1.325

angle	value (degrees)
C1-O2-C3	113.9
O2-C3-C4	105.1
O2-C3-C17	111.0
C4-C3-C17	106.3
C3-C4-N5	119.9
C3-C4-N14	114.4
C3-C4-C15	111.0
N5-C4-N14	117.5
N5-C4-C15	119.6
N14-C4-C15	60.2
C4-N5-C6	113.9
N5-C6-O7	113.1
N5-C6-C8	109.2
O7-C6-C8	110.5

### CO[C@H]1[C@@]2(N[C@H](O)c3cccnn3)N[C@H]2S[C@@]1(SC)[N+](=O)[O-]

bond	length (Å)
C1-O2	1.426
O2-C3	1.407
C3-C4	1.542
C4-N5	1.427
N5-C6	1.439
C6-O7	1.412
C6-C8	1.515
C8:C9	1.398
C9:C10	1.373
C10:C11	1.399
C11:N12	1.326
N12:N13	1.335
C4-N14	1.453
N14-C15	1.467
C15-S16	1.791
S16-C17	1.819
C17-S18	1.806
S18-C19	1.808
C17-N20	1.510
N20=O21	1.223
N20-O22	1.215
C17-C3	1.531
C15-C4	1.480
N13:C8	1.323

angle	value (degrees)
C1-O2-C3	113.6
O2-C3-C4	111.9
O2-C3-C17	108.6
C4-C3-C17	103.8
C3-C4-N5	121.0
C3-C4-N14	115.5
C3-C4-C15	110.8
N5-C4-N14	115.1
N5-C4-C15	119.5
N14-C4-C15	60.0
C4-N5-C6	114.5
N5-C6-O7	113.5
N5-C6-C8	109.2
O7-C6-C8	110.5

### C1CN[C@H]2[C@@H](C1)[C@H]1CCC[C@@H]12

bond	length (Å)
C1-C2	1.520
C2-N3	1.458
N3-C4	1.443
C4-C5	1.569
C5-C6	1.526
C5-C7	1.553
C7-C8	1.515
C8-C9	1.574
C9-C10	1.574
C10-C11	1.516
C6-C1	1.526
C11-C7	1.514
C11-C4	1.560

angle	value (degrees)
C2-C1-C6	110.0
C1-C2-N3	109.4
C2-N3-C4	114.7
N3-C4-C5	116.3
N3-C4-C11	124.5
C5-C4-C11	86.3
C4-C5-C6	112.6
C4-C5-C7	85.1
C6-C5-C7	116.0
C5-C6-C1	111.0
C5-C7-C8	138.9
C5-C7-C11	88.5
C8-C7-C11	102.9
C7-C8-C9	100.2

### CN1NCCC[C@](CN)(N(C)C)[C@H]1S(=O)(=O)[C@H]1CCC[C@H]2CC[C@@H]21

bond	length (Å)
C1-N2	1.456
N2-N3	1.419
N3-C4	1.463
C4-C5	1.518
C5-C6	1.532
C6-C7	1.538
C7-C8	1.543
C8-N9	1.466
C7-N10	1.490
N10-C11	1.458
N10-C12	1.457
C7-C13	1.585
C13-S14	1.832
S14=O15	1.444
S14=O16	1.439
S14-C17	1.795
C17-C18	1.535
C18-C19	1.540
C19-C20	1.540
C20-C21	1.509
C21-C22	1.544
C22-C23	1.559
C23-C24	1.542
C13-N2	1.447
C24-C17	1.510
C24-C21	1.528

angle	value (degrees)
C1-N2-N3	115.7
C1-N2-C13	123.3
N3-N2-C13	110.9
N2-N3-C4	114.6
N3-C4-C5	111.3
C4-C5-C6	114.7
C5-C6-C7	116.0
C6-C7-C8	108.0
C6-C7-N10	107.4
C6-C7-C13	108.5
C8-C7-N10	111.9
C8-C7-C13	114.2
N10-C7-C13	106.6
C7-C8-N9	112.6